Geometry and vibrations, calculated (gas phase, Å, at the energy minimum):

**CC(=O)N[C@H]1CN[C@@H](C=O)[C@@H]1C(F)(F)C(N)=O, C9H13F2N3O3**

Vibrational wavenumbers, cm⁻¹: 30, 45, 53, 73, 80, 88, 101, 126, 146, 175, 196, 240, 263, 275, 308, 355, 372, 417, 424, 445, 480, 503, 544, 558, 562, 595, 624, 639, 663, 678, 692, 754, 820, 855, 891, 936, 949, 986, 1014, 1026, 1061, 1078, 1112, 1122, 1124, 1134, 1140, 1166, 1178, 1206, 1242, 1257, 1276, 1311, 1318, 1345, 1360, 1380, 1403, 1410, 1422, 1449, 1470, 1480, 1496, 1507, 1559, 1649, 1730, 1772, 1778, 2974, 3029, 3060, 3069, 3100, 3101, 3130, 3146, 3152, 3523, 3526, 3635, 3683
Zero-point energy: 616 kJ/mol
Entropy at 298.15 K (vibrations below 60 cm^-1 counted as 60): 554.1 J/(mol K)
Rotational constants (GHz): 0.577, 0.435, 0.334

30
CC(=O)N[C@H]1CN[C@@H](C=O)[C@@H]1C(F)(F)C(N)=O
C -1.972 -3.246 -0.840
C -1.692 -1.787 -0.597
O -2.323 -0.910 -1.171
N -0.720 -1.513 0.311
C -0.295 -0.165 0.597
C 0.026 0.101 2.071
N 0.836 1.315 2.071
C 1.717 1.171 0.902
C 2.991 0.534 1.430
O 3.399 -0.556 1.115
C 1.000 0.272 -0.120
C 0.747 0.948 -1.449
F 0.284 0.017 -2.332
F 1.915 1.413 -1.952
C -0.240 2.125 -1.358
N -1.469 1.879 -1.838
O 0.125 3.165 -0.840
H -1.291 -3.908 -0.311
H -2.992 -3.457 -0.528
H -1.905 -3.434 -1.909
H -0.170 -2.275 0.667
H -1.124 0.476 0.302
H -0.863 0.221 2.685
H 0.617 -0.723 2.479
H 0.243 2.124 1.935
H 1.963 2.154 0.502
H 3.506 1.142 2.191
H 1.622 -0.599 -0.334
H -1.772 0.928 -1.999
H -2.164 2.587 -1.681

**CC(=O)N[C@H]1CN[C@](Cl)(NO)[C@@H]1CS[C@@H]1CCC[C@@H](C=O)O1, C13H22ClN3O4S**

Vibrational wavenumbers, cm⁻¹: 23, 30, 46, 50, 64, 74, 86, 91, 112, 117, 124, 155, 170, 189, 201, 212, 214, 224, 262, 272, 298, 313, 332, 348, 351, 374, 430, 450, 462, 471, 476, 488, 503, 521, 552, 581, 600, 615, 622, 638, 692, 750, 767, 777, 792, 805, 842, 870, 871, 908, 917, 946, 964, 972, 976, 1006, 1054, 1058, 1060, 1078, 1081, 1109, 1111, 1119, 1121, 1136, 1141, 1166, 1204, 1214, 1216, 1225, 1248, 1258, 1281, 1290, 1293, 1302, 1320, 1327, 1345, 1348, 1359, 1371, 1374, 1378, 1392, 1392, 1406, 1408, 1423, 1445, 1468, 1475, 1479, 1482, 1487, 1497, 1498, 1502, 1524, 1552, 1749, 1778, 2969, 2976, 2985, 3038, 3045, 3048, 3051, 3068, 3078, 3086, 3092, 3099, 3107, 3112, 3121, 3128, 3141, 3162, 3486, 3591, 3601, 3628
Zero-point energy: 952 kJ/mol
Entropy at 298.15 K (vibrations below 60 cm^-1 counted as 60): 670.0 J/(mol K)
Rotational constants (GHz): 0.358, 0.174, 0.136

44
CC(=O)N[C@H]1CN[C@](Cl)(NO)[C@@H]1CS[C@@H]1CCC[C@@H](C=O)O1
C 0.157 -2.660 2.347
C -0.944 -1.858 1.704
O -1.654 -2.308 0.822
N -1.075 -0.581 2.170
C -1.950 0.381 1.553
C -2.591 1.341 2.542
N -3.036 2.399 1.647
C -2.074 2.605 0.647
Cl -0.863 4.054 1.245
N -2.675 3.045 -0.547
O -1.755 3.508 -1.496
C -1.219 1.327 0.577
C -1.022 0.706 -0.802
S 0.503 1.189 -1.639
C 1.672 0.211 -0.637
C 3.077 0.368 -1.206
C 3.238 -0.405 -2.512
C 2.790 -1.850 -2.320
C 1.386 -1.871 -1.753
C 0.865 -3.256 -1.444
O 1.300 -4.254 -1.966
O 1.306 -1.153 -0.523
H 0.396 -2.314 3.351
H 1.044 -2.565 1.721
H -0.139 -3.704 2.377
H -0.382 -0.246 2.818
H -2.719 -0.178 1.023
H -3.433 0.906 3.074
H -1.849 1.695 3.269
H -3.362 3.244 2.091
H -3.353 3.778 -0.360
H -1.142 4.081 -1.003
H -0.251 1.556 1.019
H -1.012 -0.379 -0.703
H -1.838 0.978 -1.468
H 1.631 0.585 0.386
H 3.297 1.427 -1.341
H 3.774 -0.025 -0.462
H 4.278 -0.368 -2.837
H 2.638 0.063 -3.294
H 3.454 -2.367 -1.625
H 2.805 -2.403 -3.258
H 0.688 -1.416 -2.472
H 0.038 -3.288 -0.715

**CC(=O)N[C@H]1CN[C@H](P(C)C)C[C@@H]1S(=O)(=O)C(F)(F)c1nnno1, C11H18F2N5O4PS**

Vibrational wavenumbers, cm⁻¹: 16, 32, 42, 51, 57, 62, 83, 93, 96, 105, 122, 130, 154, 167, 176, 181, 197, 220, 232, 246, 248, 254, 280, 285, 302, 314, 324, 336, 379, 389, 413, 457, 467, 477, 488, 494, 535, 560, 603, 646, 655, 684, 686, 691, 724, 730, 734, 760, 795, 816, 830, 842, 880, 903, 926, 940, 962, 968, 972, 1002, 1019, 1042, 1045, 1062, 1064, 1082, 1096, 1132, 1147, 1171, 1178, 1181, 1190, 1207, 1218, 1259, 1292, 1304, 1315, 1322, 1331, 1348, 1351, 1366, 1383, 1397, 1400, 1408, 1417, 1437, 1467, 1468, 1476, 1480, 1483, 1488, 1497, 1498, 1504, 1558, 1586, 1739, 3003, 3024, 3025, 3029, 3062, 3066, 3068, 3094, 3112, 3117, 3120, 3130, 3131, 3141, 3144, 3158, 3488, 3633
Zero-point energy: 832 kJ/mol
Entropy at 298.15 K (vibrations below 60 cm^-1 counted as 60): 708.0 J/(mol K)
Rotational constants (GHz): 0.390, 0.131, 0.114

42
CC(=O)N[C@H]1CN[C@H](P(C)C)C[C@@H]1S(=O)(=O)C(F)(F)c1nnno1
C 1.692 0.862 -3.780
C 1.454 0.520 -2.332
O 2.124 1.004 -1.433
N 0.448 -0.368 -2.096
C 0.089 -0.819 -0.763
C 1.265 -1.579 -0.122
N 1.030 -1.992 1.249
C 0.683 -0.856 2.095
P 0.459 -1.495 3.824
C 2.221 -1.804 4.220
C 0.225 0.094 4.715
C -0.565 -0.124 1.604
C -0.383 0.326 0.142
S -2.014 0.934 -0.329
O -2.808 -0.156 -0.817
O -2.492 1.791 0.707
C -1.844 2.080 -1.825
F -0.568 2.419 -2.025
F -2.543 3.180 -1.549
C -2.425 1.422 -3.047
N -1.823 0.639 -3.882
N -2.823 0.286 -4.766
N -3.914 0.814 -4.474
O -3.702 1.602 -3.307
H 1.693 1.945 -3.880
H 0.947 0.436 -4.446
H 2.680 0.500 -4.058
H -0.148 -0.612 -2.867
H -0.744 -1.515 -0.878
H 2.146 -0.942 -0.144
H 1.467 -2.457 -0.735
H 0.288 -2.683 1.295
H 1.536 -0.167 2.079
H 2.593 -2.596 3.573
H 2.830 -0.910 4.075
H 2.309 -2.131 5.255
H 0.330 -0.093 5.784
H -0.777 0.487 4.547
H 0.962 0.843 4.418
H -0.783 0.749 2.216
H -1.420 -0.803 1.680
H 0.307 1.169 0.080